## Reaction thermochemistry (computed, isolated molecules, 298.15 K, ±0.5 to 1.1 kcal/mol)

reaction,type,ΔH (kcal/mol),ΔG (kcal/mol),log10 K
C#Cc1cccc(NC(C)=O)c1 + ClCl -> C#Cc1cccc(NC(=O)CCl)c1 + Cl,chlorination of a saturated carbon,-26.9,-25.8,18.9
C#Cc1cccc(NC(C)=O)c1 + C -> C#C + CC(=O)Nc1cccc(C)c1,exchange of groups with methane,7.9,7.1,-5.2
C#Cc1cccc(NC(C)=O)c1 + O[N+](=O)[O-] -> C#Cc1cccc(NC(C)=O)c1[N+](=O)[O-] + O,nitration of the aromatic ring with nitric acid,-25.6,-23.8,17.4
C#Cc1cccc(NC(C)=O)c1 + ClCl -> C#Cc1ccc(Cl)c(NC(C)=O)c1 + Cl,chlorination of the aromatic ring,-29.9,-29.3,21.5
NCNc1cccc(CO)c1 + ClCl -> NC(Cl)Nc1cccc(CO)c1 + Cl,chlorination of a saturated carbon,-34.7,-33.9,24.9
NCNc1cccc(CO)c1 + O[N+](=O)[O-] -> NCNc1cc(CO)ccc1[N+](=O)[O-] + O,nitration of the aromatic ring with nitric acid,-32.4,-30.7,22.5
NCNc1cccc(CO)c1 + C -> CO + Cc1cccc(NCN)c1,exchange of groups with methane,4.6,2.2,-1.6
NCNc1cccc(CO)c1 -> NCNc1cccc(C=O)c1 + [H][H],loss of hydrogen from the alcohol,13.3,5.0,-3.7
c1ccc2c(c1)CCC(CCONc1ncn[nH]1)C2 + O[N+](=O)[O-] -> O=[N+]([O-])c1n[nH]c(NOCCC2CCc3ccccc3C2)n1 + O,nitration of the aromatic ring with nitric acid,-20.5,-19.3,14.1
c1ccc2c(c1)CCC(CCONc1ncn[nH]1)C2 + ClCl -> ClC1c2ccccc2CCC1CCONc1ncn[nH]1 + Cl,chlorination of a saturated carbon,-29.7,-29.5,21.6
c1ccc2c(c1)CCC(CCONc1ncn[nH]1)C2 + ClCl -> Clc1cccc2c1CCC(CCONc1ncn[nH]1)C2 + Cl,chlorination of the aromatic ring,-28.2,-28.4,20.8
c1ccc2c(c1)CCC(CCONc1ncn[nH]1)C2 + ClCl -> Clc1cccc2c1CC(CCONc1ncn[nH]1)CC2 + Cl,chlorination of the aromatic ring,-29.0,-28.9,21.2
C#Cc1cnc(N)cn1 + O[N+](=O)[O-] -> C#Cc1cnc(N)c([N+](=O)[O-])n1 + O,nitration of the aromatic ring with nitric acid,-29.0,-27.7,20.3
C#Cc1cnc(N)cn1 + O[N+](=O)[O-] -> C#Cc1ncc(N)nc1[N+](=O)[O-] + O,nitration of the aromatic ring with nitric acid,-23.6,-22.7,16.6
C#Cc1cnc(N)cn1 + ClCl -> C#Cc1cnc(N)c(Cl)n1 + Cl,chlorination of the aromatic ring,-31.6,-31.0,22.7
C#Cc1cnc(N)cn1 + [H][H] -> C=Cc1cnc(N)cn1,hydrogenation of the C#C bond to C=C,-43.8,-34.8,25.5
O=CC(=O)CC(=O)O + O -> O=CC(O)(O)CC(=O)O,hydration of the carbonyl group,-10.6,1.5,-1.1
O=CC(=O)CC(=O)O + C -> CC=O + O=CCC(=O)O,exchange of groups with methane,3.6,1.0,-0.7
O=CC(=O)CC(=O)O -> CC(=O)C=O + O=C=O,loss of carbon dioxide,-9.9,-20.8,15.2
O=CC(=O)CC(=O)O + CO -> COC(O)C(=O)CC(=O)O,addition of methanol to the carbonyl group,-15.6,-2.5,1.9
NC(=O)n1cnnn1 + O[N+](=O)[O-] -> NC(=O)n1nnnc1[N+](=O)[O-] + O,nitration of the aromatic ring with nitric acid,-11.3,-10.2,7.5
NC(=O)n1cnnn1 + O -> N + O=C(O)n1cnnn1,hydrolysis of the C(=O)-N bond,7.5,7.9,-5.8
NC(=O)n1cnnn1 + ClCl -> NC(=O)n1nnnc1Cl + Cl,chlorination of the aromatic ring,-21.2,-20.7,15.2
CC(C)CCCc1ccccc1 + ClCl -> CC(C)CCC(Cl)c1ccccc1 + Cl,chlorination of a saturated carbon,-30.4,-29.5,21.6
CC(C)CCCc1ccccc1 + ClCl -> CC(C)CCCc1ccccc1Cl + Cl,chlorination of the aromatic ring,-30.2,-29.6,21.7
CC(C)CCCc1ccccc1 + C -> CC + CCCCCc1ccccc1,exchange of groups with methane,4.0,2.5,-1.8
CC(C)CCCc1ccccc1 + O[N+](=O)[O-] -> CC(C)CCCc1cccc([N+](=O)[O-])c1 + O,nitration of the aromatic ring with nitric acid,-31.1,-29.4,21.6
C=CCCc1cccc(C(C)=O)c1 + Br -> CC(=O)c1cccc(CCCCBr)c1,addition of hydrogen bromide to the C=C bond,-17.3,-5.6,4.1
C=CCCc1cccc(C(C)=O)c1 + ClCl -> C=CCCc1ccc(Cl)c(C(C)=O)c1 + Cl,chlorination of the aromatic ring,-25.3,-24.3,17.8
C=CCCc1cccc(C(C)=O)c1 + CO -> C=CCCc1cccc(C(C)(O)OC)c1,addition of methanol to the carbonyl group,-7.0,6.3,-4.6
C=CCCc1cccc(C(C)=O)c1 + Cl -> CC(=O)c1cccc(CCC(C)Cl)c1,addition of hydrogen chloride to the C=C bond,-19.2,-7.5,5.5